Calculated proton affinities (isolated molecules, 298.15 K, ±2 kJ/mol)

O=C(OO)c1ccc(F)o1:

ion formed: atom | proton affinity (kJ/mol)
- OOC(=[OH+])c1ccc(F)o1: O | 813

CC(=O)Nc1cccc(NC(=O)CCl)c1:

- CC(=[OH+])Nc1cccc(NC(=O)CCl)c1: O | 915
- CC(=O)Nc1cccc(NC(=[OH+])CCl)c1: O | 889

NCC=NN:

- NN=CC[NH3+]: N | 934
- NCC=[NH+]N: N | 929
- NCC=N[NH3+]: N | 913

NCC(=O)OCO:

- [NH3+]CC(=O)OCO: N | 894
- NCC(=[OH+])OCO: O | 862

C=Cc1cccnc1OS(=O)(=O)O:

- C=Cc1ccc[nH+]c1OS(=O)(=O)O: N | 880

CC#Cc1ccc(C#N)o1:

- CC#Cc1ccc(C#[NH+])o1: N | 812